**Bonds broken and formed (computed, isolated molecules, 298.15 K, bond dissociation enthalpies in kJ/mol, ±2 kJ/mol)**

C=O + Cl -> O=CCl + [H][H]
Broken: C-H in C=O 368.5, Cl-H in Cl 431.1
Formed: C-Cl in O=CCl 347.1, H-H in [H][H] 435.4
ΔH = 799.6 - 782.5 = 17.1 kJ/mol

CS(=O)(=O)c1ccc2ccc(Cl)cc2n1 + O -> CS(=O)(=O)O + Clc1ccc2cccnc2c1
Broken: S-C in CS(=O)(=O)c1ccc2ccc(Cl)cc2n1 314.8, O-H in O 496.4
Formed: S-O in CS(=O)(=O)O 378.3, C-H in Clc1ccc2cccnc2c1 444.9
ΔH = 811.2 - 823.2 = -12.0 kJ/mol